# Heats of reaction (calculated, isolated molecules, 298.15 K, machine-learned potential, ±0.7 kcal/mol)

reaction: type; reaction enthalpy (kcal/mol)
O=C(O)c1ccccc1C1CC1 + [H][H] (hydrogen) = CCCc1ccccc1C(=O)O: opening of the three-membered ring with hydrogen; -37.0
O=C(O)c1ccccc1C1CC1 + [H][H] (hydrogen) = CC(C)c1ccccc1C(=O)O: opening of the three-membered ring with hydrogen; -36.5
O=C(O)c1ccccc1CO + ClCl (chlorine) = O=C(O)c1c(Cl)cccc1CO + Cl (hydrogen chloride): chlorination of the aromatic ring; -24.6
O=C(O)c1ccccc1CO + ClCl (chlorine) = O=C(O)c1cc(Cl)ccc1CO + Cl (hydrogen chloride): chlorination of the aromatic ring; -28.6
O=C(O)c1ccccc1Cl + CN (methylamine) = CNC(=O)c1ccccc1Cl + O (water): condensation of the acid with methylamine; -8.9
O=C(O)c1ccccc1Cl + ClCl (chlorine) = O=C(O)c1c(Cl)cccc1Cl + Cl (hydrogen chloride): chlorination of the aromatic ring; -26.1
O=C(O)c1ccccc1O + ClCl (chlorine) = O=C(O)c1c(O)cccc1Cl + Cl (hydrogen chloride): chlorination of the aromatic ring; -22.7
O=C(O)c1ccccc1O + CN (methylamine) = CNC(=O)c1ccccc1O + O (water): condensation of the acid with methylamine; -6.8
O=C(O)c1ccccc1[N+](=O)[O-] + ClCl (chlorine) = O=C(O)c1ccc(Cl)cc1[N+](=O)[O-] + Cl (hydrogen chloride): chlorination of the aromatic ring; -27.7
O=C(O)c1ccccc1[N+](=O)[O-] = O=[N+]([O-])c1ccccc1 (nitrobenzene) + O=C=O (carbon dioxide): loss of carbon dioxide; -12.0
O=Cc1ccccc1-c1ccccc1 + C (methane) = C=O (formaldehyde) + Cc1ccccc1-c1ccccc1: exchange of groups with methane; 12.3
O=Cc1ccccc1-c1ccccc1 + NO (hydroxylamine) = ON=Cc1ccccc1-c1ccccc1 + O (water): oxime formation; -13.0
O=Cc1ccccc1C(=O)O + NO (hydroxylamine) = O=C(O)c1ccccc1C=NO + O (water): oxime formation; -13.6
O=Cc1ccccc1C(=O)O + OO (hydrogen peroxide) = O=C(O)c1ccccc1C(=O)O + O (water): oxidation of the C(=O)-H group with hydrogen peroxide; -84.7
O=Cc1ccccc1C(F)(F)F + CN (methylamine) = CN=Cc1ccccc1C(F)(F)F + O (water): imine formation with methylamine; -6.6
O=Cc1ccccc1C(F)(F)F + C (methane) = C=O (formaldehyde) + Cc1ccccc1C(F)(F)F: exchange of groups with methane; 9.1
O=Cc1ccccc1C1CC1 + ClCl (chlorine) = O=Cc1ccccc1C1CC1Cl + Cl (hydrogen chloride): chlorination of a saturated carbon; -28.4
O=Cc1ccccc1C1CC1 + OO (hydrogen peroxide) = O=C(O)c1ccccc1C1CC1 + O (water): oxidation of the C(=O)-H group with hydrogen peroxide; -86.2
O=Cc1ccccc1Cc1ccccc1 + C (methane) = C=O (formaldehyde) + Cc1ccccc1Cc1ccccc1: exchange of groups with methane; 11.0
O=Cc1ccccc1Cc1ccccc1 + [H][H] (hydrogen) = OCc1ccccc1Cc1ccccc1: hydrogenation of the C=O bond; -15.8
O=[N+]([O-])c1ccccc1C1CC1 + O[N+](=O)[O-] (nitric acid) = O=[N+]([O-])c1ccc(C2CC2)c([N+](=O)[O-])c1 + O (water): nitration of the aromatic ring with nitric acid; -28.1
O=[N+]([O-])c1ccccc1C1CC1 + O[N+](=O)[O-] (nitric acid) = O=[N+]([O-])c1ccc([N+](=O)[O-])c(C2CC2)c1 + O (water): nitration of the aromatic ring with nitric acid; -28.3
O=[N+]([O-])c1ccccc1F + ClCl (chlorine) = O=[N+]([O-])c1c(F)cccc1Cl + Cl (hydrogen chloride): chlorination of the aromatic ring; -24.2
O=[N+]([O-])c1ccccc1F + O[N+](=O)[O-] (nitric acid) = O=[N+]([O-])c1ccc([N+](=O)[O-])c(F)c1 + O (water): nitration of the aromatic ring with nitric acid; -26.4